Computed bonds broken and formed (isolated molecules, 298.15 K, bond dissociation enthalpies in kJ/mol, ±2 kJ/mol)

O=C(NCCl)NCCc1ccccc1 + chloromethane (CCl) → methane (C) + O=C(NCCl)NCC(Cl)c1ccccc1; broken H-C in O=C(NCCl)NCCc1ccccc1 383.8, C-Cl in chloromethane (CCl) 349.7; formed H-C in methane (C) 438.0, C-Cl in O=C(NCCl)NCC(Cl)c1ccccc1 319.0; ΔH 733.5 - 757.0 = -23.5 kJ/mol

NCC(N)C(=O)O + hydrogen bromide (Br) → O=C(O)Br + NCCN; broken C-C in NCC(N)C(=O)O 362.7, Br-H in hydrogen bromide (Br) 364.7; formed C-Br in O=C(O)Br 287.7, C-H in NCCN 380.1; ΔH 727.4 - 667.8 = 59.6 kJ/mol

C#CC=CC(=O)O + hydrogen peroxide (OO) → O=C(O)O + C#CC=CO; broken C-C in C#CC=CC(=O)O 445.1, O-O in hydrogen peroxide (OO) 209.5; formed C-O in O=C(O)O 465.2, C-O in C#CC=CO 481.5; ΔH 654.6 - 946.7 = -292.1 kJ/mol

Cc1cccnc1S(C)(=O)=O + methane (C) → dimethyl sulfone (CS(C)(=O)=O) + 3-methylpyridine (Cc1cccnc1); broken S-C in Cc1cccnc1S(C)(=O)=O 319.7, C-H in methane (C) 438.0; formed S-C in dimethyl sulfone (CS(C)(=O)=O) 302.3, C-H in 3-methylpyridine (Cc1cccnc1) 446.5; ΔH 757.7 - 748.8 = 8.9 kJ/mol